Heats of reaction, calculated (gas phase, 298.15 K, machine-learned potential, ±0.04 eV)

| reaction | type | heat of reaction (eV) |
| --- | --- | --- |
| CCCOC(=O)c1cccc(N)c1 + chlorine, ClCl ⇌ CCCOC(=O)c1cccc(N)c1Cl + hydrogen chloride, Cl | chlorination of the aromatic ring | -1.094 |
| CCCOC(=O)c1cccc(N)c1 + chlorine, ClCl ⇌ CC(Cl)COC(=O)c1cccc(N)c1 + hydrogen chloride, Cl | chlorination of a saturated carbon | -1.331 |
| CCCOC(=O)c1cccc(N)c1 + chlorine, ClCl ⇌ CCCOC(=O)c1ccc(Cl)c(N)c1 + hydrogen chloride, Cl | chlorination of the aromatic ring | -1.324 |
| CCCOC(=O)c1cccc(N)c1 + methane, C ⇌ propane, CCC + COC(=O)c1cccc(N)c1 | exchange of groups with methane | 0.245 |
| CCCOC(=O)c1cccc(N)c1 + nitric acid, O[N+](=O)[O-] ⇌ CCCOC(=O)c1cccc(N)c1[N+](=O)[O-] + water, O | nitration of the aromatic ring with nitric acid | -1.128 |
| CCCOC(=O)c1cccc(N)c1 + water, O ⇌ 1-propanol, CCCO + Nc1cccc(C(=O)O)c1 | hydrolysis of the C(=O)-O bond | 0.215 |
| CCCOC(=O)c1cccc(N)c1 + chlorine, ClCl ⇌ Nc1cccc(C(=O)OCCCCl)c1 + hydrogen chloride, Cl | chlorination of a saturated carbon | -1.251 |
| CCCOC(=O)c1cccc(N)c1 + nitric acid, O[N+](=O)[O-] ⇌ CCCOC(=O)c1cc(N)cc([N+](=O)[O-])c1 + water, O | nitration of the aromatic ring with nitric acid | -1.322 |
| CCCOC(=O)c1cccc(NC(C)=O)c1 + chlorine, ClCl ⇌ CCCOC(=O)c1cccc(NC(=O)CCl)c1 + hydrogen chloride, Cl | chlorination of a saturated carbon | -1.162 |
| CCCOC(=O)c1cccc(NC(C)=O)c1 + chlorine, ClCl ⇌ CCCOC(=O)c1ccc(Cl)c(NC(C)=O)c1 + hydrogen chloride, Cl | chlorination of the aromatic ring | -1.294 |
| CCCOC(=O)c1cccc(NC(C)=O)c1 + methane, C ⇌ propane, CCC + COC(=O)c1cccc(NC(C)=O)c1 | exchange of groups with methane | 0.247 |
| CCCOC(=O)c1cccc(NC(C)=O)c1 + nitric acid, O[N+](=O)[O-] ⇌ CCCOC(=O)c1cccc(NC(C)=O)c1[N+](=O)[O-] + water, O | nitration of the aromatic ring with nitric acid | -1.047 |
| CCCOC(=O)c1cccc(NC(C)=O)c1 + chlorine, ClCl ⇌ CC(=O)Nc1cccc(C(=O)OCC(C)Cl)c1 + hydrogen chloride, Cl | chlorination of a saturated carbon | -1.301 |
| CCCOC(=O)c1cccc(NC(C)=O)c1 + methane, C ⇌ CC(=O)Nc1cccc(C)c1 + CCCOC=O | exchange of groups with methane | 0.451 |
| CCCOC(=O)c1cccc(NC(C)=O)c1 + water, O ⇌ acetic acid, CC(=O)O + CCCOC(=O)c1cccc(N)c1 | hydrolysis of the C(=O)-N bond | 0.063 |
| CCCOC(=O)c1cccc(NC(C)=O)c1 + water, O ⇌ CC(=O)Nc1cccc(C(=O)O)c1 + 1-propanol, CCCO | hydrolysis of the C(=O)-O bond | 0.222 |